Computed proton affinities of CC(F)CN(C)C (gas phase, 298.15 K, machine-learned potential, ±0.019 eV)

ion formed: atom, proton affinity (eV)
- CC(F)C[NH+](C)C: N, 9.939